Calculated conformers (gas phase, atoms numbered as in the SMILES, hydrogens last, machine-learned potential, ±0.4 kJ/mol)

**CC(C)(c1nc(C=O)cc(Cl)c1Cl)[C@H](C(=O)CCl)S(C)(=O)=O**

conformer	shape	energy above the lowest (kJ/mol)
1	C1-C2-C4-N5 -129°; N5-C6-C7-O8 179°; C1-C2-C14-C15 63°; C2-C14-C15-O16 -32°; C14-C15-C17-Cl18 -15°	0.0
2	C1-C2-C4-N5 -126°; N5-C6-C7-O8 177°; C1-C2-C14-C15 77°; C2-C14-C15-O16 -48°; C14-C15-C17-Cl18 -28°	0.5
3	C1-C2-C4-N5 -74°; N5-C6-C7-O8 179°; C1-C2-C14-C15 -47°; C2-C14-C15-O16 -47°; C14-C15-C17-Cl18 -62°	5.3
4	C1-C2-C4-N5 130°; N5-C6-C7-O8 5°; C1-C2-C14-C15 -67°; C2-C14-C15-O16 -56°; C14-C15-C17-Cl18 -54°	8.6
5	C1-C2-C4-N5 -125°; N5-C6-C7-O8 179°; C1-C2-C14-C15 172°; C2-C14-C15-O16 -48°; C14-C15-C17-Cl18 -64°	11.5

**CC(C)(c1ncno1)S(=O)(=O)c1ncn[nH]1**

conformer	shape	energy above the lowest (kJ/mol)
1	C1-C2-C4-N5 -167°; C1-C2-S9-O10 -66°; C2-S9-C12-N13 -69°	0.0
2	C1-C2-C4-N5 -128°; C1-C2-S9-O10 57°; C2-S9-C12-N13 68°	2.0
3	C1-C2-C4-N5 -162°; C1-C2-S9-O10 42°; C2-S9-C12-N13 -70°	7.2

**CC(C)(c1ncon1)[C@H](Cl)[Si](C)(C)C**

conformer	shape	energy above the lowest (kJ/mol)
1	C1-C2-C4-N5 175°; C1-C2-C9-Cl10 68°; C2-C9-Si11-C12 73°	0.0
2	C1-C2-C4-N5 -22°; C1-C2-C9-Cl10 71°; C2-C9-Si11-C12 -163°	3.7
3	C1-C2-C4-N5 62°; C1-C2-C9-Cl10 -168°; C2-C9-Si11-C12 -52°	4.8
4	C1-C2-C4-N5 44°; C1-C2-C9-Cl10 -44°; C2-C9-Si11-C12 71°	8.6
5	C1-C2-C4-N5 -172°; C1-C2-C9-Cl10 -54°; C2-C9-Si11-C12 -160°	9.2

**CC(C)(c1nn[nH]c1[C@](O)(F)Br)[C@H](CN)S(=O)(=O)[C@H]1CCNC1**

conformer	shape	energy above the lowest (kJ/mol)
1	C1-C2-C4-N5 -178°; N7-C8-C9-O10 -116°; C8-C9-O10-H31 6°; C1-C2-C13-C14 64°; C2-C13-C14-N15 165°; hydrogen bond O10-H···O17 1.71 Å	0.0
2	C1-C2-C4-N5 13°; N7-C8-C9-O10 -86°; C8-C9-O10-H31 -44°; C1-C2-C13-C14 60°; C2-C13-C14-N15 132°; hydrogen bond O10-H···N15 1.68 Å; hydrogen bond N15-H···O17 2.27 Å	4.4
3	C1-C2-C4-N5 -177°; N7-C8-C9-O10 -115°; C8-C9-O10-H31 5°; C1-C2-C13-C14 71°; C2-C13-C14-N15 92°; hydrogen bond O10-H···O17 1.72 Å	9.0
4	C1-C2-C4-N5 -177°; N7-C8-C9-O10 -121°; C8-C9-O10-H31 5°; C1-C2-C13-C14 75°; C2-C13-C14-N15 -55°; hydrogen bond O10-H···O17 1.72 Å; hydrogen bond N15-H···O18 2.20 Å	12.4
5	C1-C2-C4-N5 -123°; N7-C8-C9-O10 -77°; C8-C9-O10-H31 -32°; C1-C2-C13-C14 -34°; C2-C13-C14-N15 147°; hydrogen bond O10-H···O17 1.71 Å; hydrogen bond N15-H···O18 2.23 Å	16.9

**CC(C)(c1nn[nH]c1[C@](O)(F)Br)[C@@H](CN)S(=O)(=O)[C@@H]1CCNC1**

conformer	shape	energy above the lowest (kJ/mol)
1	C1-C2-C4-N5 -82°; N7-C8-C9-O10 -9°; C8-C9-O10-H31 171°; C1-C2-C13-C14 169°; C2-C13-C14-N15 -132°	0.0
2	C1-C2-C4-N5 -75°; N7-C8-C9-O10 -13°; C8-C9-O10-H31 172°; C1-C2-C13-C14 -174°; C2-C13-C14-N15 85°	8.6
3	C1-C2-C4-N5 -6°; N7-C8-C9-O10 -160°; C8-C9-O10-H31 -179°; C1-C2-C13-C14 -68°; C2-C13-C14-N15 -174°	9.0
4	C1-C2-C4-N5 -62°; N7-C8-C9-O10 -17°; C8-C9-O10-H31 169°; C1-C2-C13-C14 155°; C2-C13-C14-N15 53°	17.5
5	C1-C2-C4-N5 -180°; N7-C8-C9-O10 -15°; C8-C9-O10-H31 166°; C1-C2-C13-C14 -61°; C2-C13-C14-N15 -144°	19.8

**CC(C)(c1nnc(F)s1)[C@H](OC(F)(F)F)S(=O)(=O)CC#N**

conformer	shape	energy above the lowest (kJ/mol)
1	C1-C2-C4-N5 158°; C1-C2-C10-O11 58°; C2-C10-O11-C12 135°; C10-O11-C12-F13 54°; C2-C10-S16-O17 125°	0.0
2	C1-C2-C4-N5 -69°; C1-C2-C10-O11 -53°; C2-C10-O11-C12 124°; C10-O11-C12-F13 -57°; C2-C10-S16-O17 86°	0.3
3	C1-C2-C4-N5 151°; C1-C2-C10-O11 63°; C2-C10-O11-C12 123°; C10-O11-C12-F13 172°; C2-C10-S16-O17 46°	5.4
4	C1-C2-C4-N5 107°; C1-C2-C10-O11 -56°; C2-C10-O11-C12 124°; C10-O11-C12-F13 65°; C2-C10-S16-O17 86°	7.5